Calculated bond lengths and angles of NC(=O)[C@@H]1C[C@@H](Cl)CO1 (isolated molecules, atoms numbered as in the SMILES, hydrogens last)

bond    length (Å)
N1-C2   1.351
C2=O3   1.216
C2-C4   1.519
C4-C5   1.532
C5-C6   1.518
C6-Cl7  1.790
C6-C8   1.515
C8-O9   1.423
O9-C4   1.430

angle      value (degrees)
N1-C2-O3   124.6
N1-C2-C4   115.1
O3-C2-C4   120.3
C2-C4-C5   111.1
C2-C4-O9   112.3
C5-C4-O9   106.6
C4-C5-C6   102.5
C5-C6-Cl7  110.6
C5-C6-C8   101.5
Cl7-C6-C8  110.5
C6-C8-O9   105.4
C8-O9-C4   109.5